Torsional energies, calculated (gas phase, the rest relaxed at each angle, atoms numbered as in the SMILES, hydrogens last, ±0.4 kJ/mol)

N#CCC(=O)O:

C2-C3-C4-O5 angle (degrees)	relative energy (kJ/mol)
0	0.0
15	0.4
30	1.6
45	3.1
60	4.0
75	3.8
90	2.9
105	1.9
120	1.2
135	0.8
150	0.9
165	1.1
180	1.3
195	1.1
210	0.9
225	0.8
240	1.2
255	1.9
270	2.9
285	3.8
300	4.0
315	3.1
330	1.6
345	0.4

N#Cc1ccc([C@@H]2CC(=O)N2)cc1:

C5-C6-C7-C8 angle (degrees)	relative energy (kJ/mol)
0	12.1
15	9.7
30	5.6
45	2.0
60	0.2
75	0.0
90	0.9
105	2.6
120	4.6
135	6.9
150	9.5
165	11.8
180	12.0
195	8.9
210	5.0
225	2.0
240	0.3
255	0.0
270	0.8
285	2.5
300	4.7
315	7.3
330	9.9
345	11.9